**Computed vibrations (isolated molecules, harmonic)**

CN(C)[C@H](N)[C@]1(Cl)C[C@@H]2C[C@](C(F)F)([N+](=O)[O-])CC[C@]2(CN)N1, C13H24ClF2N5O2

Vibrational wavenumbers, cm⁻¹: 32, 36, 54, 69, 80, 85, 106, 110, 122, 136, 151, 174, 192, 203, 224, 240, 256, 266, 269, 285, 296, 303, 310, 320, 335, 339, 357, 365, 391, 403, 423, 436, 472, 503, 524, 533, 550, 566, 586, 590, 655, 667, 701, 716, 744, 765, 821, 828, 842, 855, 890, 903, 912, 933, 940, 989, 1005, 1011, 1040, 1055, 1078, 1089, 1094, 1104, 1110, 1120, 1124, 1134, 1143, 1152, 1176, 1182, 1190, 1208, 1223, 1231, 1249, 1272, 1277, 1300, 1310, 1322, 1327, 1343, 1354, 1365, 1367, 1382, 1388, 1394, 1397, 1400, 1409, 1422, 1426, 1433, 1436, 1464, 1468, 1477, 1486, 1490, 1492, 1508, 1508, 1509, 1520, 1534, 1609, 1638, 1666, 2959, 2980, 2989, 2991, 3042, 3051, 3062, 3063, 3067, 3069, 3089, 3095, 3108, 3118, 3119, 3122, 3124, 3144, 3174, 3508, 3520, 3572, 3599, 3604
Zero-point energy: 10.751 eV
Entropy at 298.15 K (vibrations below 60 cm^-1 counted as 60): 665.7 J/(mol K)
Rotational constants (GHz): 0.369, 0.169, 0.151

CN(C)[C@H](N)[C@@]1(Cl)C[C@H]2C[C@](C(F)F)([N+](=O)[O-])CC[C@]2(CN)N1, C13H24ClF2N5O2

Vibrational wavenumbers, cm⁻¹: 26, 46, 58, 68, 72, 84, 85, 102, 119, 135, 184, 192, 198, 209, 218, 246, 249, 256, 270, 280, 290, 294, 320, 326, 347, 353, 360, 397, 403, 413, 426, 469, 493, 504, 527, 551, 563, 591, 603, 619, 638, 692, 721, 730, 757, 805, 810, 822, 847, 866, 881, 888, 916, 936, 956, 970, 1012, 1017, 1020, 1058, 1068, 1085, 1098, 1112, 1115, 1123, 1129, 1129, 1141, 1158, 1171, 1176, 1180, 1198, 1213, 1219, 1230, 1251, 1264, 1272, 1293, 1298, 1308, 1314, 1337, 1342, 1372, 1382, 1385, 1391, 1396, 1401, 1414, 1420, 1421, 1437, 1441, 1460, 1474, 1482, 1489, 1498, 1500, 1506, 1506, 1515, 1520, 1530, 1611, 1662, 1670, 2990, 2995, 2998, 3017, 3031, 3053, 3062, 3066, 3073, 3075, 3093, 3095, 3113, 3116, 3119, 3129, 3133, 3139, 3151, 3494, 3509, 3558, 3593, 3599
Zero-point energy: 10.761 eV
Entropy at 298.15 K (vibrations below 60 cm^-1 counted as 60): 664.4 J/(mol K)
Rotational constants (GHz): 0.492, 0.139, 0.125

CP(C)[C@H]1CC[C@@H]([N+](=O)[O-])C1, C7H14NO2P

Vibrational wavenumbers, cm⁻¹: 23, 34, 54, 127, 136, 196, 200, 215, 258, 282, 303, 329, 334, 431, 478, 646, 676, 690, 729, 743, 788, 825, 855, 872, 874, 913, 942, 958, 966, 974, 983, 1040, 1084, 1097, 1183, 1203, 1236, 1266, 1293, 1316, 1322, 1332, 1333, 1348, 1352, 1367, 1410, 1467, 1469, 1477, 1482, 1483, 1486, 1504, 1611, 2995, 3021, 3023, 3051, 3054, 3062, 3110, 3111, 3113, 3120, 3126, 3128, 3128, 3150
Zero-point energy: 5.715 eV
Entropy at 298.15 K (vibrations below 60 cm^-1 counted as 60): 461.5 J/(mol K)
Rotational constants (GHz): 2.096, 0.490, 0.450

CP(C)c1ccc([SiH3])o1, C6H11OPSi

Vibrational wavenumbers, cm⁻¹: 41, 84, 101, 105, 159, 196, 201, 207, 258, 310, 355, 392, 506, 591, 652, 661, 690, 719, 724, 817, 835, 880, 894, 915, 931, 947, 952, 957, 974, 975, 1030, 1129, 1175, 1210, 1315, 1328, 1343, 1465, 1471, 1476, 1484, 1502, 1588, 2261, 2261, 2270, 3035, 3037, 3125, 3126, 3134, 3134, 3250, 3264
Zero-point energy: 4.119 eV
Entropy at 298.15 K (vibrations below 60 cm^-1 counted as 60): 439.8 J/(mol K)
Rotational constants (GHz): 2.283, 0.645, 0.582